## Reaction enthalpies from bond strengths (calculated, gas phase, 298.15 K, bond dissociation enthalpies in kcal/mol, ±0.6 kcal/mol)

NCC=CC=Cc1ccncc1 + Cl → NCl + CC=CC=Cc1ccncc1: ΔH 25.1 kcal/mol
  broken: N-C in NCC=CC=Cc1ccncc1 63.3, Cl-H in Cl 103.0
  formed: N-Cl in NCl 61.3, C-H in CC=CC=Cc1ccncc1 79.9